Calculated conformers of COc1ccc([C@H]2C[C@H]2/C=C/CN)cc1 (isolated molecules, atoms numbered as in the SMILES, hydrogens last, from a machine-learned potential, ±0.4 kJ/mol):

conformer,shape,energy above the lowest (kJ/mol)
1,C1-O2-C3-C4 0°; C5-C6-C7-C8 -137°; C8-C9-C10-C11 -148°; C10-C11-C12-N13 2°; C11-C12-N13-H29 57°,0.0
2,C1-O2-C3-C4 1°; C5-C6-C7-C8 38°; C8-C9-C10-C11 -147°; C10-C11-C12-N13 -117°; C11-C12-N13-H29 52°,0.5
3,C1-O2-C3-C4 179°; C5-C6-C7-C8 -146°; C8-C9-C10-C11 -145°; C10-C11-C12-N13 -116°; C11-C12-N13-H29 52°,0.5
4,C1-O2-C3-C4 -179°; C5-C6-C7-C8 -140°; C8-C9-C10-C11 -146°; C10-C11-C12-N13 -115°; C11-C12-N13-H29 -63°,0.5
5,C1-O2-C3-C4 0°; C5-C6-C7-C8 -142°; C8-C9-C10-C11 -149°; C10-C11-C12-N13 114°; C11-C12-N13-H29 64°,0.5